Enthalpies of homolysis, computed (isolated molecules, 298.15 K, some bonds left out, machine-learned potential, ±0.02 eV):

C#CCC(=O)CCC(=O)[Si](C)(C)C:

{"bond": "C-H", "radicals_formed": "[C]#CCC(=O)CCC(=O)[Si](C)(C)C + hydrogen atom ([H])", "enthalpy_of_homolysis_ev": 5.785}
{"bond": "C-C", "radicals_formed": "[C]#C + [CH2]C(=O)CCC(=O)[Si](C)(C)C", "enthalpy_of_homolysis_ev": 5.135}
{"bond": "C-H", "radicals_formed": "C#CCC(=O)CCC(=O)[Si]([CH2])(C)C + hydrogen atom ([H])", "enthalpy_of_homolysis_ev": 4.364}
{"bond": "C-H", "radicals_formed": "C#CCC(=O)C[CH]C(=O)[Si](C)(C)C + hydrogen atom ([H])", "enthalpy_of_homolysis_ev": 4.034}
{"bond": "C-H", "radicals_formed": "C#CCC(=O)[CH]CC(=O)[Si](C)(C)C + hydrogen atom ([H])", "enthalpy_of_homolysis_ev": 3.987}
{"bond": "C-Si", "radicals_formed": "C#CCC(=O)CCC(=O)[Si](C)C + methyl radical ([CH3])", "enthalpy_of_homolysis_ev": 3.897}
{"bond": "C-C", "radicals_formed": "C#CC[C]=O + [CH2]CC(=O)[Si](C)(C)C", "enthalpy_of_homolysis_ev": 3.799}
{"bond": "C-H", "radicals_formed": "C#C[CH]C(=O)CCC(=O)[Si](C)(C)C + hydrogen atom ([H])", "enthalpy_of_homolysis_ev": 3.666}
{"bond": "C-C", "radicals_formed": "C#CCC([CH2])=O + [CH2]C(=O)[Si](C)(C)C", "enthalpy_of_homolysis_ev": 3.427}
{"bond": "C-Si", "radicals_formed": "C#CCC(=O)CC[C]=O + C[Si](C)C", "enthalpy_of_homolysis_ev": 3.380}
{"bond": "C-C", "radicals_formed": "C#CCC(=O)C[CH2] + C[Si](C)(C)[C]=O", "enthalpy_of_homolysis_ev": 3.328}
{"bond": "C-C", "radicals_formed": "C#C[CH2] + C[Si](C)(C)C(=O)CC[C]=O", "enthalpy_of_homolysis_ev": 3.188}

C#CCC(=O)CCC=O:

{"bond": "C-H", "radicals_formed": "[C]#CCC(=O)CCC=O + hydrogen atom ([H])", "enthalpy_of_homolysis_ev": 5.842}
{"bond": "C-C", "radicals_formed": "[C]#C + [CH2]C(=O)CCC=O", "enthalpy_of_homolysis_ev": 5.151}
{"bond": "C-H", "radicals_formed": "C#CCC(=O)[CH]CC=O + hydrogen atom ([H])", "enthalpy_of_homolysis_ev": 4.063}
{"bond": "C-H", "radicals_formed": "C#CCC(=O)C[CH]C=O + hydrogen atom ([H])", "enthalpy_of_homolysis_ev": 4.048}
{"bond": "C-H", "radicals_formed": "C#CCC(=O)CC[C]=O + hydrogen atom ([H])", "enthalpy_of_homolysis_ev": 3.922}
{"bond": "C-C", "radicals_formed": "C#CC[C]=O + [CH2]CC=O", "enthalpy_of_homolysis_ev": 3.767}
{"bond": "C-C", "radicals_formed": "C#CCC(=O)C[CH2] + formyl radical ([CH]=O)", "enthalpy_of_homolysis_ev": 3.700}
{"bond": "C-H", "radicals_formed": "C#C[CH]C(=O)CCC=O + hydrogen atom ([H])", "enthalpy_of_homolysis_ev": 3.669}
{"bond": "C-C", "radicals_formed": "C#CCC([CH2])=O + [CH2]C=O", "enthalpy_of_homolysis_ev": 3.415}
{"bond": "C-C", "radicals_formed": "C#C[CH2] + O=[C]CCC=O", "enthalpy_of_homolysis_ev": 3.182}

C=C(C)C(=O)CCC(=O)C(=O)O:

{"bond": "C-H", "radicals_formed": "[CH]=C(C)C(=O)CCC(=O)C(=O)O + hydrogen atom ([H])", "enthalpy_of_homolysis_ev": 4.812}
{"bond": "C-O", "radicals_formed": "C=C(C)C(=O)CCC(=O)[C]=O + hydroxyl radical ([OH])", "enthalpy_of_homolysis_ev": 4.695}
{"bond": "C-C", "radicals_formed": "C=[C]C(=O)CCC(=O)C(=O)O + methyl radical ([CH3])", "enthalpy_of_homolysis_ev": 4.362}
{"bond": "C-C", "radicals_formed": "C=[C]C + O=[C]CCC(=O)C(=O)O", "enthalpy_of_homolysis_ev": 4.143}
{"bond": "C-H", "radicals_formed": "C=C(C)C(=O)[CH]CC(=O)C(=O)O + hydrogen atom ([H])", "enthalpy_of_homolysis_ev": 4.043}
{"bond": "C-H", "radicals_formed": "C=C(C)C(=O)C[CH]C(=O)C(=O)O + hydrogen atom ([H])", "enthalpy_of_homolysis_ev": 3.965}
{"bond": "C-H", "radicals_formed": "[CH2]C(=C)C(=O)CCC(=O)C(=O)O + hydrogen atom ([H])", "enthalpy_of_homolysis_ev": 3.903}
{"bond": "C-C", "radicals_formed": "[CH2]CC(=O)C(=C)C + O=[C]C(=O)O", "enthalpy_of_homolysis_ev": 3.889}
{"bond": "C-C", "radicals_formed": "C=C(C)[C]=O + [CH2]CC(=O)C(=O)O", "enthalpy_of_homolysis_ev": 3.686}
{"bond": "C-C", "radicals_formed": "C=C(C)C(=O)CC[C]=O + O=[C]O", "enthalpy_of_homolysis_ev": 3.565}
{"bond": "C-C", "radicals_formed": "[CH2]C(=O)C(=C)C + [CH2]C(=O)C(=O)O", "enthalpy_of_homolysis_ev": 3.421}

C=C(C)C(=O)CCC(=O)OC:

{"bond": "C-H", "radicals_formed": "[CH]=C(C)C(=O)CCC(=O)OC + hydrogen atom ([H])", "enthalpy_of_homolysis_ev": 4.823}
{"bond": "C-O", "radicals_formed": "C=C(C)C(=O)CC[C]=O + methoxy radical (C[O])", "enthalpy_of_homolysis_ev": 4.388}
{"bond": "C-C", "radicals_formed": "C=[C]C(=O)CCC(=O)OC + methyl radical ([CH3])", "enthalpy_of_homolysis_ev": 4.349}
{"bond": "C-H", "radicals_formed": "[CH2]OC(=O)CCC(=O)C(=C)C + hydrogen atom ([H])", "enthalpy_of_homolysis_ev": 4.318}
{"bond": "C-H", "radicals_formed": "C=C(C)C(=O)C[CH]C(=O)OC + hydrogen atom ([H])", "enthalpy_of_homolysis_ev": 4.139}
{"bond": "C-C", "radicals_formed": "[CH2]CC(=O)C(=C)C + CO[C]=O", "enthalpy_of_homolysis_ev": 4.126}
{"bond": "C-C", "radicals_formed": "C=[C]C + COC(=O)CC[C]=O", "enthalpy_of_homolysis_ev": 4.113}
{"bond": "C-H", "radicals_formed": "C=C(C)C(=O)[CH]CC(=O)OC + hydrogen atom ([H])", "enthalpy_of_homolysis_ev": 4.058}
{"bond": "C-H", "radicals_formed": "[CH2]C(=C)C(=O)CCC(=O)OC + hydrogen atom ([H])", "enthalpy_of_homolysis_ev": 3.900}
{"bond": "C-O", "radicals_formed": "C=C(C)C(=O)CCC([O])=O + methyl radical ([CH3])", "enthalpy_of_homolysis_ev": 3.831}
{"bond": "C-C", "radicals_formed": "C=C(C)[C]=O + [CH2]CC(=O)OC", "enthalpy_of_homolysis_ev": 3.687}
{"bond": "C-C", "radicals_formed": "[CH2]C(=O)C(=C)C + [CH2]C(=O)OC", "enthalpy_of_homolysis_ev": 3.566}

C=C(C)C(=O)CCC(=O)c1ccc(N)cc1:

{"bond": "C-H", "radicals_formed": "C=C(C)C(=O)CCC(=O)c1c[c]c(N)cc1 + hydrogen atom ([H])", "enthalpy_of_homolysis_ev": 4.907}
{"bond": "C-H", "radicals_formed": "C=C(C)C(=O)CCC(=O)c1[c]cc(N)cc1 + hydrogen atom ([H])", "enthalpy_of_homolysis_ev": 4.838}
{"bond": "C-H", "radicals_formed": "[CH]=C(C)C(=O)CCC(=O)c1ccc(N)cc1 + hydrogen atom ([H])", "enthalpy_of_homolysis_ev": 4.814}
{"bond": "C-N", "radicals_formed": "C=C(C)C(=O)CCC(=O)c1cc[c]cc1 + amino radical ([NH2])", "enthalpy_of_homolysis_ev": 4.583}
{"bond": "C-C", "radicals_formed": "C=C(C)C(=O)CC[C]=O + Nc1cc[c]cc1", "enthalpy_of_homolysis_ev": 4.401}
{"bond": "C-C", "radicals_formed": "C=[C]C(=O)CCC(=O)c1ccc(N)cc1 + methyl radical ([CH3])", "enthalpy_of_homolysis_ev": 4.322}
{"bond": "C-C", "radicals_formed": "C=[C]C + Nc1ccc(C(=O)CC[C]=O)cc1", "enthalpy_of_homolysis_ev": 4.090}
{"bond": "C-H", "radicals_formed": "C=C(C)C(=O)C[CH]C(=O)c1ccc(N)cc1 + hydrogen atom ([H])", "enthalpy_of_homolysis_ev": 4.029}
{"bond": "C-H", "radicals_formed": "C=C(C)C(=O)[CH]CC(=O)c1ccc(N)cc1 + hydrogen atom ([H])", "enthalpy_of_homolysis_ev": 4.017}
{"bond": "N-H", "radicals_formed": "C=C(C)C(=O)CCC(=O)c1ccc([NH])cc1 + hydrogen atom ([H])", "enthalpy_of_homolysis_ev": 3.993}
{"bond": "C-H", "radicals_formed": "[CH2]C(=C)C(=O)CCC(=O)c1ccc(N)cc1 + hydrogen atom ([H])", "enthalpy_of_homolysis_ev": 3.895}
{"bond": "C-C", "radicals_formed": "[CH2]CC(=O)C(=C)C + Nc1ccc([C]=O)cc1", "enthalpy_of_homolysis_ev": 3.687}
{"bond": "C-C", "radicals_formed": "C=C(C)[C]=O + [CH2]CC(=O)c1ccc(N)cc1", "enthalpy_of_homolysis_ev": 3.684}
{"bond": "C-C", "radicals_formed": "[CH2]C(=O)C(=C)C + [CH2]C(=O)c1ccc(N)cc1", "enthalpy_of_homolysis_ev": 3.496}

C=C(C)C(=O)CCC=O:

{"bond": "C-H", "radicals_formed": "[CH]=C(C)C(=O)CCC=O + hydrogen atom ([H])", "enthalpy_of_homolysis_ev": 4.822}
{"bond": "C-C", "radicals_formed": "C=[C]C(=O)CCC=O + methyl radical ([CH3])", "enthalpy_of_homolysis_ev": 4.342}
{"bond": "C-C", "radicals_formed": "C=[C]C + O=[C]CCC=O", "enthalpy_of_homolysis_ev": 4.112}
{"bond": "C-H", "radicals_formed": "C=C(C)C(=O)[CH]CC=O + hydrogen atom ([H])", "enthalpy_of_homolysis_ev": 4.050}
{"bond": "C-H", "radicals_formed": "C=C(C)C(=O)C[CH]C=O + hydrogen atom ([H])", "enthalpy_of_homolysis_ev": 3.982}
{"bond": "C-H", "radicals_formed": "C=C(C)C(=O)CC[C]=O + hydrogen atom ([H])", "enthalpy_of_homolysis_ev": 3.906}
{"bond": "C-H", "radicals_formed": "[CH2]C(=C)C(=O)CCC=O + hydrogen atom ([H])", "enthalpy_of_homolysis_ev": 3.899}
{"bond": "C-C", "radicals_formed": "[CH2]CC(=O)C(=C)C + formyl radical ([CH]=O)", "enthalpy_of_homolysis_ev": 3.683}
{"bond": "C-C", "radicals_formed": "C=C(C)[C]=O + [CH2]CC=O", "enthalpy_of_homolysis_ev": 3.671}
{"bond": "C-C", "radicals_formed": "[CH2]C(=O)C(=C)C + [CH2]C=O", "enthalpy_of_homolysis_ev": 3.421}